Proton affinity by substituent (computed, gas phase, 298.15 K, ±0.5 kcal/mol)

substituent: molecule; product; proton affinity (kcal/mol)
fluoro: CS(=O)(=O)C(N)(O)CF; CS(=O)(=O)C([NH3+])(O)CF; 204.8
chloro: CS(=O)(=O)C(N)(O)CCl; CS(=O)(=O)C([NH3+])(O)CCl; 206.0
H: CC(N)(O)S(C)(=O)=O; CC([NH3+])(O)S(C)(=O)=O; 208.5
methylsulfonyl: CS(=O)(=O)CC(N)(O)S(C)(=O)=O; CS(=O)(=O)CC([NH3+])(O)S(C)(=O)=O; 212.3
cyclobutyl: CS(=O)(=O)C(N)(O)CC1CCC1; CS(=O)(=O)C([NH3+])(O)CC1CCC1; 213.5
aminomethyl: CS(=O)(=O)C(N)(O)CCN; CS(=O)(=O)C([NH3+])(O)CCN; 222.0